# Conformers of C[C@@H](O)/C=C/CCl (calculated, gas phase, atoms numbered as in the SMILES, hydrogens last, ±0.4 kJ/mol)

conformer: shape, ΔE (kJ/mol)
- 1: C1-C2-O3-H12 176°; C1-C2-C4-C5 122°; C4-C5-C6-Cl7 -119°, 0.0
- 2: C1-C2-O3-H12 177°; C1-C2-C4-C5 123°; C4-C5-C6-Cl7 118°, 0.7
- 3: C1-C2-O3-H12 174°; C1-C2-C4-C5 121°; C4-C5-C6-Cl7 -3°, 3.7
- 4: C1-C2-O3-H12 68°; C1-C2-C4-C5 1°; C4-C5-C6-Cl7 116°, 4.4
- 5: C1-C2-O3-H12 57°; C1-C2-C4-C5 -129°; C4-C5-C6-Cl7 118°, 4.5